# Geometry and vibrations (calculated, isolated molecules, Å, at the energy minimum)

## C=C(Cl)/C=C/COC, C6H9ClO

17
C=C(Cl)/C=C/COC
H -3.202 -1.226 -0.899
C 1.350 0.512 0.390
Cl -1.825 -2.061 2.385
H 0.401 -0.714 1.941
C -0.884 -0.588 0.285
H 2.995 1.166 -1.523
C -1.987 -1.393 0.788
C -3.101 -1.640 0.093
C 0.245 -0.320 0.945
O 1.029 0.970 -0.899
H 2.276 -0.079 0.363
C 2.070 1.746 -1.443
H -1.026 -0.187 -0.710
H 2.264 2.633 -0.832
H -3.901 -2.241 0.494
H 1.539 1.363 1.059
H 1.756 2.057 -2.435

Frequencies (harmonic, cm-1): 61, 80, 111, 160, 194, 224, 246, 325, 408, 480, 522, 627, 693, 698, 820, 889, 923, 987, 993, 1041, 1076, 1176, 1188, 1229, 1253, 1270, 1285, 1323, 1424, 1426, 1482, 1501, 1505, 1522, 1643, 1714, 2962, 2985, 2998, 3054, 3144, 3165, 3182, 3191, 3269
Zero-point energy: 362 kJ/mol
Entropy at 298.15 K (vibrations below 60 cm^-1 counted as 60): 401.1 J/(mol K)
Rotational constants (GHz): 4.457, 0.672, 0.588

## C=C(Cl)/C=C\COC, C6H9ClO

17
C=C(Cl)/C=C\COC
H -1.232 2.683 0.798
C -1.343 0.089 -1.504
H -0.388 -0.655 0.908
H -1.837 0.093 -2.468
C 0.218 -1.067 0.093
H 3.125 -0.055 1.151
H 1.620 -0.143 2.096
Cl -3.402 1.590 -0.638
C -0.481 -0.894 -1.216
H -0.272 -1.626 -1.985
H 2.360 -1.629 1.462
O 1.471 -0.404 0.045
C 2.175 -0.571 1.255
H 0.183 1.650 0.147
C -1.705 1.187 -0.605
C -0.873 1.883 0.169
H 0.379 -2.132 0.292

Frequencies (harmonic, cm-1): 54, 62, 116, 165, 211, 254, 298, 371, 387, 439, 559, 602, 716, 764, 791, 925, 938, 984, 997, 1004, 1106, 1153, 1170, 1186, 1226, 1249, 1286, 1399, 1424, 1455, 1480, 1499, 1513, 1527, 1662, 1688, 2991, 2996, 3033, 3051, 3142, 3157, 3167, 3186, 3263
Zero-point energy: 363 kJ/mol
Entropy at 298.15 K (vibrations below 60 cm^-1 counted as 60): 398.2 J/(mol K)
Rotational constants (GHz): 4.039, 0.778, 0.692